## Computed enthalpies of homolysis (isolated molecules, 298.15 K, machine-learned potential, ±0.6 kcal/mol)

### COCNC(=O)C(CF)C(C)=O

| bond | radicals formed | enthalpy of homolysis (kcal/mol) |
| --- | --- | --- |
| C-F | [CH2]C(C(C)=O)C(=O)NCOC + [F] | 112.3 |
| N-H | COC[N]C(=O)C(CF)C(C)=O + [H] | 109.7 |
| C-H | COCNC(=O)C([CH]F)C(C)=O + [H] | 100.0 |
| C-N | COC[NH] + CC(=O)C([C]=O)CF | 99.8 |
| C-N | [CH2]OC + CC(=O)C(CF)C([NH])=O | 99.0 |
| C-H | [CH2]OCNC(=O)C(CF)C(C)=O + [H] | 96.8 |
| C-H | [CH2]C(=O)C(CF)C(=O)NCOC + [H] | 96.2 |
| C-H | CO[CH]NC(=O)C(CF)C(C)=O + [H] | 94.5 |
| C-H | COCNC(=O)[C](CF)C(C)=O + [H] | 90.5 |
| C-C | COCNC(=O)C([C]=O)CF + [CH3] | 86.9 |
| C-O | [CH3] + CC(=O)C(CF)C(=O)NC[O] | 84.7 |
| C-O | C[O] + [CH2]NC(=O)C(CF)C(C)=O | 81.9 |
| C-C | COCNC(=O)[CH]C(C)=O + [CH2]F | 81.3 |
| C-C | COCN[C]=O + CC(=O)[CH]CF | 80.4 |
| C-C | COCNC(=O)[CH]CF + C[C]=O | 78.5 |

### CS(=O)(=O)C(CC1CC1)C(=O)NCCN

| bond | radicals formed | enthalpy of homolysis (kcal/mol) |
| --- | --- | --- |
| N-H | CS(=O)(=O)C(CC1CC1)C(=O)[N]CCN + [H] | 111.0 |
| C-H | CS(=O)(=O)C(CC1[CH]C1)C(=O)NCCN + [H] | 109.1 |
| C-H | CS(=O)(=O)C(C[C]1CC1)C(=O)NCCN + [H] | 107.2 |
| C-H | [CH2]S(=O)(=O)C(CC1CC1)C(=O)NCCN + [H] | 104.3 |
| C-N | CS(=O)(=O)C([C]=O)CC1CC1 + [NH]CCN | 104.2 |
| C-N | CS(=O)(=O)C(CC1CC1)C([NH])=O + [CH2]CN | 101.8 |
| N-H | CS(=O)(=O)C(CC1CC1)C(=O)NCC[NH] + [H] | 101.8 |
| C-C | [CH2]C(C(=O)NCCN)S(C)(=O)=O + [CH]1CC1 | 98.7 |
| C-H | CS(=O)(=O)[C](CC1CC1)C(=O)NCCN + [H] | 98.7 |
| C-H | CS(=O)(=O)C(CC1CC1)C(=O)N[CH]CN + [H] | 97.2 |
| C-H | CS(=O)(=O)C([CH]C1CC1)C(=O)NCCN + [H] | 97.1 |
| C-H | CS(=O)(=O)C(CC1CC1)C(=O)NC[CH]N + [H] | 91.7 |
| C-C | CS(=O)(=O)[CH]CC1CC1 + NCCN[C]=O | 90.6 |
| C-C | CS(=O)(=O)[CH]C(=O)NCCN + [CH2]C1CC1 | 90.4 |
| C-N | [CH2]CNC(=O)C(CC1CC1)S(C)(=O)=O + [NH2] | 89.2 |
| C-C | [CH2]NC(=O)C(CC1CC1)S(C)(=O)=O + [CH2]N | 78.9 |
| C-S | [CH3] + NCCNC(=O)C(CC1CC1)[S](=O)=O | 74.1 |
| C-S | C[S](=O)=O + NCCNC(=O)[CH]CC1CC1 | 70.3 |

### CS(=O)(=O)C(CF)C(=O)NCC(N)=O

| bond | radicals formed | enthalpy of homolysis (kcal/mol) |
| --- | --- | --- |
| N-H | CS(=O)(=O)C(CF)C(=O)NCC([NH])=O + [H] | 113.4 |
| C-F | [CH2]C(C(=O)NCC(N)=O)S(C)(=O)=O + [F] | 109.3 |
| N-H | CS(=O)(=O)C(CF)C(=O)[N]CC(N)=O + [H] | 109.2 |
| C-H | [CH2]S(=O)(=O)C(CF)C(=O)NCC(N)=O + [H] | 104.7 |
| C-N | CS(=O)(=O)C(CF)C(=O)NC[C]=O + [NH2] | 100.5 |
| C-N | CS(=O)(=O)C([C]=O)CF + [NH]CC(N)=O | 100.2 |
| C-H | CS(=O)(=O)C([CH]F)C(=O)NCC(N)=O + [H] | 99.4 |
| C-N | CS(=O)(=O)C(CF)C([NH])=O + [CH2]C(N)=O | 96.6 |
| C-H | CS(=O)(=O)[C](CF)C(=O)NCC(N)=O + [H] | 96.1 |
| C-C | CS(=O)(=O)[CH]CF + NC(=O)CN[C]=O | 89.5 |
| C-C | CS(=O)(=O)[CH]C(=O)NCC(N)=O + [CH2]F | 89.0 |
| C-H | CS(=O)(=O)C(CF)C(=O)N[CH]C(N)=O + [H] | 88.4 |
| C-C | [CH2]NC(=O)C(CF)S(C)(=O)=O + N[C]=O | 80.6 |
| C-S | [CH3] + NC(=O)CNC(=O)C(CF)[S](=O)=O | 73.9 |
| C-S | C[S](=O)=O + NC(=O)CNC(=O)[CH]CF | 64.9 |

### CS(=O)(=O)C(CF)C(=O)NCO

| bond | radicals formed | enthalpy of homolysis (kcal/mol) |
| --- | --- | --- |
| N-H | CS(=O)(=O)C(CF)C(=O)[N]CO + [H] | 112.1 |
| C-F | [CH2]C(C(=O)NCO)S(C)(=O)=O + [F] | 109.8 |
| O-H | CS(=O)(=O)C(CF)C(=O)NC[O] + [H] | 107.5 |
| C-H | [CH2]S(=O)(=O)C(CF)C(=O)NCO + [H] | 105.0 |
| C-N | CS(=O)(=O)C([C]=O)CF + [NH]CO | 102.3 |
| C-N | CS(=O)(=O)C(CF)C([NH])=O + [CH2]O | 100.9 |
| C-H | CS(=O)(=O)C([CH]F)C(=O)NCO + [H] | 100.1 |
| C-H | CS(=O)(=O)C(CF)C(=O)N[CH]O + [H] | 97.0 |
| C-H | CS(=O)(=O)[C](CF)C(=O)NCO + [H] | 96.5 |
| C-O | [CH2]NC(=O)C(CF)S(C)(=O)=O + [OH] | 91.5 |
| C-C | CS(=O)(=O)[CH]CF + O=[C]NCO | 90.1 |
| C-C | CS(=O)(=O)[CH]C(=O)NCO + [CH2]F | 89.2 |
| C-S | [CH3] + O=C(NCO)C(CF)[S](=O)=O | 72.9 |
| C-S | C[S](=O)=O + O=C([CH]CF)NCO | 65.2 |

### CS(=O)(=O)CC(CO)C(=O)NCCN

| bond | radicals formed | enthalpy of homolysis (kcal/mol) |
| --- | --- | --- |
| N-H | CS(=O)(=O)CC(CO)C(=O)[N]CCN + [H] | 111.0 |
| O-H | CS(=O)(=O)CC(C[O])C(=O)NCCN + [H] | 109.4 |
| C-H | [CH2]S(=O)(=O)CC(CO)C(=O)NCCN + [H] | 105.0 |
| C-N | CS(=O)(=O)CC([C]=O)CO + [NH]CCN | 103.3 |
| C-N | CS(=O)(=O)CC(CO)C([NH])=O + [CH2]CN | 102.0 |
| N-H | CS(=O)(=O)CC(CO)C(=O)NCC[NH] + [H] | 101.8 |
| C-H | CS(=O)(=O)[CH]C(CO)C(=O)NCCN + [H] | 98.6 |
| C-O | [CH2]C(CS(C)(=O)=O)C(=O)NCCN + [OH] | 98.2 |
| C-H | CS(=O)(=O)C[C](CO)C(=O)NCCN + [H] | 96.7 |
| C-H | CS(=O)(=O)CC(CO)C(=O)N[CH]CN + [H] | 96.1 |
| C-H | CS(=O)(=O)CC([CH]O)C(=O)NCCN + [H] | 94.2 |
| C-H | CS(=O)(=O)CC(CO)C(=O)NC[CH]N + [H] | 93.4 |
| C-C | [CH2]S(C)(=O)=O + NCCNC(=O)[CH]CO | 92.5 |
| C-N | [CH2]CNC(=O)C(CO)CS(C)(=O)=O + [NH2] | 89.1 |
| C-C | CS(=O)(=O)C[CH]CO + NCCN[C]=O | 88.3 |
| C-C | CS(=O)(=O)C[CH]C(=O)NCCN + [CH2]O | 86.3 |
| C-C | [CH2]NC(=O)C(CO)CS(C)(=O)=O + [CH2]N | 78.1 |
| C-S | C[S](=O)=O + [CH2]C(CO)C(=O)NCCN | 74.9 |
| C-S | [CH3] + NCCNC(=O)C(CO)C[S](=O)=O | 72.9 |

### CS(=O)(=O)CCC(=O)NCS

| bond | radicals formed | enthalpy of homolysis (kcal/mol) |
| --- | --- | --- |
| N-H | CS(=O)(=O)CCC(=O)[N]CS + [H] | 107.0 |
| C-H | [CH2]S(=O)(=O)CCC(=O)NCS + [H] | 103.8 |
| C-H | CS(=O)(=O)[CH]CC(=O)NCS + [H] | 99.4 |
| C-N | CS(=O)(=O)CC[C]=O + [NH]CS | 98.1 |
| C-H | CS(=O)(=O)C[CH]C(=O)NCS + [H] | 93.2 |
| C-H | CS(=O)(=O)CCC(=O)N[CH]S + [H] | 92.6 |
| C-N | CS(=O)(=O)CCC([NH])=O + [CH2]S | 91.1 |
| C-C | [CH2]S(C)(=O)=O + [CH2]C(=O)NCS | 90.0 |
| C-C | [CH2]CS(C)(=O)=O + O=[C]NCS | 89.0 |
| S-H | CS(=O)(=O)CCC(=O)NC[S] + [H] | 88.0 |
| C-S | C[S](=O)=O + [CH2]CC(=O)NCS | 72.9 |
| C-S | [CH3] + O=C(CC[S](=O)=O)NCS | 72.1 |
| C-S | [CH2]NC(=O)CCS(C)(=O)=O + [SH] | 67.7 |

### CS(=O)(=O)CCC(=O)NCS(C)(=O)=O

| bond | radicals formed | enthalpy of homolysis (kcal/mol) |
| --- | --- | --- |
| N-H | CS(=O)(=O)CCC(=O)[N]CS(C)(=O)=O + [H] | 113.5 |
| C-H | [CH2]S(=O)(=O)CCC(=O)NCS(C)(=O)=O + [H] | 106.2 |
| C-H | [CH2]S(=O)(=O)CNC(=O)CCS(C)(=O)=O + [H] | 104.4 |
| C-N | CS(=O)(=O)CCC([NH])=O + [CH2]S(C)(=O)=O | 102.4 |
| C-N | CS(=O)(=O)CC[C]=O + CS(=O)(=O)C[NH] | 101.8 |
| C-H | CS(=O)(=O)[CH]CC(=O)NCS(C)(=O)=O + [H] | 99.0 |
| C-H | CS(=O)(=O)C[CH]C(=O)NCS(C)(=O)=O + [H] | 96.5 |
| C-H | CS(=O)(=O)[CH]NC(=O)CCS(C)(=O)=O + [H] | 96.3 |
| C-C | [CH2]S(C)(=O)=O + [CH2]C(=O)NCS(C)(=O)=O | 92.3 |
| C-C | [CH2]CS(C)(=O)=O + CS(=O)(=O)CN[C]=O | 92.0 |
| C-S | C[S](=O)=O + [CH2]CC(=O)NCS(C)(=O)=O | 75.4 |
| C-S | [CH3] + CS(=O)(=O)CNC(=O)CC[S](=O)=O | 74.1 |
| C-S | CS(=O)(=O)CCC(=O)NC[S](=O)=O + [CH3] | 71.4 |
| C-S | [CH2]NC(=O)CCS(C)(=O)=O + C[S](=O)=O | 67.0 |

### CS(=O)(=O)CNC(=O)C(C=O)CC(N)=O

| bond | radicals formed | enthalpy of homolysis (kcal/mol) |
| --- | --- | --- |
| N-H | CS(=O)(=O)CNC(=O)C(C=O)CC([NH])=O + [H] | 113.4 |
| N-H | CS(=O)(=O)C[N]C(=O)C(C=O)CC(N)=O + [H] | 112.7 |
| C-H | [CH2]S(=O)(=O)CNC(=O)C(C=O)CC(N)=O + [H] | 104.1 |
| C-N | CS(=O)(=O)CNC(=O)C(C=O)C[C]=O + [NH2] | 102.8 |
| C-N | [CH2]S(C)(=O)=O + [NH]C(=O)C(C=O)CC(N)=O | 102.5 |
| C-N | CS(=O)(=O)C[NH] + NC(=O)CC([C]=O)C=O | 100.7 |
| C-H | CS(=O)(=O)CNC(=O)C([CH]C(N)=O)C=O + [H] | 94.8 |
| C-H | CS(=O)(=O)[CH]NC(=O)C(C=O)CC(N)=O + [H] | 93.9 |
| C-C | [CH2]C(C=O)C(=O)NCS(C)(=O)=O + N[C]=O | 91.1 |
| C-H | CS(=O)(=O)CNC(=O)C([C]=O)CC(N)=O + [H] | 89.7 |
| C-H | CS(=O)(=O)CNC(=O)[C](C=O)CC(N)=O + [H] | 86.3 |
| C-C | CS(=O)(=O)CN[C]=O + NC(=O)C[CH]C=O | 79.9 |
| C-C | CS(=O)(=O)CNC(=O)[CH]C=O + [CH2]C(N)=O | 79.0 |
| C-C | CS(=O)(=O)CNC(=O)[CH]CC(N)=O + [CH]=O | 78.5 |
| C-S | [CH3] + NC(=O)CC(C=O)C(=O)NC[S](=O)=O | 69.5 |
| C-S | C[S](=O)=O + [CH2]NC(=O)C(C=O)CC(N)=O | 64.3 |